**Calculated geometry (gas phase, Å, at the energy minimum)**

34
C8H14N6O5S
C 2.248 -1.630 1.256
H 0.222 3.109 0.686
N -0.257 2.398 0.161
C -0.116 1.071 0.273
C 0.915 -0.915 1.611
H 3.103 -3.317 0.637
H 2.456 -0.430 3.108
H 1.681 -2.090 3.324
H 3.264 -0.922 -1.320
H -4.061 2.343 -3.386
O -0.259 -3.083 2.324
N 3.255 -0.880 0.582
C -2.500 1.312 -2.346
H -1.974 1.012 -3.254
C 0.851 0.530 1.259
H 3.419 -0.015 1.084
H -3.164 0.491 -2.068
O 2.734 -0.442 -0.680
N 2.162 -2.959 0.733
N -0.893 0.468 -0.611
S -0.573 -1.897 1.590
N -0.826 -2.340 0.055
H 1.644 -3.561 1.361
C 1.955 -1.280 2.666
H -0.039 -2.884 -0.286
O -1.637 -1.041 1.991
C -1.509 1.498 -1.249
O -2.527 3.621 -3.144
H -1.917 3.876 -2.446
C -3.314 2.566 -2.628
H -3.836 2.877 -1.719
N -1.145 2.694 -0.800
O 1.636 1.326 1.746
H -0.995 -1.504 -0.508

Structure: N[C@]1(NO)C[C@]1(C(=O)c1nc(CCO)n[nH]1)S(N)(=O)=O

39
C12H20ClN3OS2
C -0.875 0.121 0.369
H 1.917 -1.938 0.833
C 0.923 -0.446 -1.357
H 0.344 -3.877 1.724
H 1.002 -1.047 2.035
C 0.144 2.198 -0.709
H -0.984 -0.479 2.460
N 0.283 4.336 0.396
S 1.561 1.270 -1.309
H -0.975 -3.709 2.675
C -0.458 1.589 0.577
H -1.589 0.119 -0.459
C 0.607 3.622 -0.604
H 2.094 -0.198 0.922
C -1.208 -2.903 0.823
C 0.249 -0.873 -0.021
H -1.048 -2.185 -1.151
H -1.706 -3.774 0.382
C -1.642 -0.337 1.608
C -0.385 -2.257 -0.289
N 0.366 1.755 1.759
C 0.618 -1.391 -3.635
Cl -1.193 2.307 -1.961
C 0.137 -0.685 -2.612
H 1.301 1.406 1.606
H 1.854 -1.016 -1.442
H 0.040 -1.539 -4.535
H 1.607 -1.829 -3.600
S -2.587 -1.845 1.312
H 1.172 4.034 -1.437
H -1.380 2.147 0.757
H -2.380 0.417 1.884
O 0.759 5.639 0.241
H 0.443 2.740 1.970
H -0.850 -0.248 -2.677
H 0.446 6.075 1.037
C 1.374 -1.010 1.017
H 0.419 -2.946 -0.573
N -0.400 -3.241 1.988

Structure: C=C[C@H]1S[C@](Cl)(/C=N/O)[C@H](N)[C@@H]2CS[C@H](N)C[C@@]12C

20
C10H9Br
H -2.892 -2.868 -0.145
H -0.069 1.788 -1.227
H 3.216 -0.849 -1.983
Br -0.492 2.683 1.788
H -2.879 1.108 1.294
C 0.368 0.379 0.336
H 1.059 -1.116 1.706
C 0.565 0.969 -0.913
H -0.722 0.255 2.163
C -2.139 0.705 0.604
C -2.454 -0.688 0.295
H 1.730 0.994 -2.708
C 1.208 -0.654 0.739
C 2.231 -1.098 -0.094
C 1.584 0.528 -1.744
H 2.877 -1.902 0.230
C -2.682 -1.849 0.067
C 2.420 -0.508 -1.336
C -0.750 0.815 1.233
H -2.179 1.307 -0.304

Structure: C#CC[C@H](Br)c1ccccc1

17
C6H8N2S
C 0.530 0.653 0.148
C -0.598 0.026 0.594
C -1.159 -1.300 0.218
C -0.361 1.996 1.550
H -2.010 0.756 2.019
H 0.036 -0.597 -2.305
S 0.102 -2.296 -0.619
H 1.801 0.908 -1.528
H -0.578 2.836 2.186
N 0.673 1.884 0.754
H -1.449 -1.875 1.098
N -1.168 0.901 1.493
C 1.483 0.106 -0.858
H -2.037 -1.199 -0.423
H 1.540 -1.517 -2.299
C 0.820 -1.003 -1.665
H 2.376 -0.279 -0.364

Structure: c1nc2c([nH]1)CSCC2

17
C6H10O
H -2.268 0.013 -0.703
C 0.980 -0.135 -0.819
H 0.382 -0.945 1.722
H -1.359 -1.452 -0.284
H 2.878 -0.636 -2.312
H -0.295 1.406 -0.106
C -0.127 0.003 1.547
C -1.656 -0.192 1.479
C -1.508 -0.399 -0.043
C -0.143 0.333 0.033
O 2.726 0.307 -2.415
H -2.093 -0.999 2.062
C 1.683 0.670 -1.616
H 1.232 -1.192 -0.774
H 1.476 1.728 -1.700
H 0.275 0.754 2.225
H -2.183 0.734 1.703

Structure: O/C=C/C1CCC1